Calculated bond lengths and angles (isolated molecules, atoms numbered as in the SMILES, hydrogens last):

**C=C(C)CC(=O)N(C)CCC#N**

| bond | length (Å) |
| --- | --- |
| C1=C2 | 1.334 |
| C2-C3 | 1.499 |
| C2-C4 | 1.510 |
| C4-C5 | 1.519 |
| C5=O6 | 1.226 |
| C5-N7 | 1.360 |
| N7-C8 | 1.452 |
| N7-C9 | 1.451 |
| C9-C10 | 1.531 |
| C10-C11 | 1.462 |
| C11#N12 | 1.156 |

| angle | value (degrees) |
| --- | --- |
| C1-C2-C3 | 122.5 |
| C1-C2-C4 | 121.2 |
| C3-C2-C4 | 116.3 |
| C2-C4-C5 | 112.8 |
| C4-C5-O6 | 120.8 |
| C4-C5-N7 | 118.7 |
| O6-C5-N7 | 120.5 |
| C5-N7-C8 | 125.9 |
| C5-N7-C9 | 116.8 |
| C8-N7-C9 | 117.4 |
| N7-C9-C10 | 112.3 |
| C9-C10-C11 | 111.3 |
| C10-C11-N12 | 177.6 |

**C=C(C)CC(=O)N(C)CN(C)C**

| bond | length (Å) |
| --- | --- |
| C1=C2 | 1.334 |
| C2-C3 | 1.499 |
| C2-C4 | 1.508 |
| C4-C5 | 1.522 |
| C5=O6 | 1.223 |
| C5-N7 | 1.364 |
| N7-C8 | 1.451 |
| N7-C9 | 1.446 |
| C9-N10 | 1.453 |
| N10-C11 | 1.455 |
| N10-C12 | 1.452 |

| angle | value (degrees) |
| --- | --- |
| C1-C2-C3 | 122.5 |
| C1-C2-C4 | 121.6 |
| C3-C2-C4 | 115.9 |
| C2-C4-C5 | 112.0 |
| C4-C5-O6 | 120.2 |
| C4-C5-N7 | 117.5 |
| O6-C5-N7 | 122.2 |
| C5-N7-C8 | 125.3 |
| C5-N7-C9 | 119.4 |
| C8-N7-C9 | 115.3 |
| N7-C9-N10 | 111.3 |
| C9-N10-C11 | 110.9 |
| C9-N10-C12 | 109.9 |
| C11-N10-C12 | 110.4 |

**C=C(C)CC(=O)N(C)COC(F)(F)F**

| bond | length (Å) |
| --- | --- |
| C1=C2 | 1.334 |
| C2-C3 | 1.498 |
| C2-C4 | 1.510 |
| C4-C5 | 1.520 |
| C5=O6 | 1.215 |
| C5-N7 | 1.381 |
| N7-C8 | 1.457 |
| N7-C9 | 1.410 |
| C9-O10 | 1.456 |
| O10-C11 | 1.336 |
| C11-F12 | 1.320 |
| C11-F13 | 1.339 |
| C11-F14 | 1.341 |

| angle | value (degrees) |
| --- | --- |
| C1-C2-C3 | 122.8 |
| C1-C2-C4 | 121.1 |
| C3-C2-C4 | 116.2 |
| C2-C4-C5 | 113.7 |
| C4-C5-O6 | 121.2 |
| C4-C5-N7 | 118.4 |
| O6-C5-N7 | 120.5 |
| C5-N7-C8 | 117.2 |
| C5-N7-C9 | 122.8 |
| C8-N7-C9 | 116.9 |
| N7-C9-O10 | 108.1 |
| C9-O10-C11 | 115.0 |
| O10-C11-F12 | 108.7 |
| O10-C11-F13 | 112.7 |

**C=C(C)CC(=O)N(C)C[S@](C)=O**

| bond | length (Å) |
| --- | --- |
| C1=C2 | 1.335 |
| C2-C3 | 1.500 |
| C2-C4 | 1.511 |
| C4-C5 | 1.518 |
| C5=O6 | 1.224 |
| C5-N7 | 1.366 |
| N7-C8 | 1.460 |
| N7-C9 | 1.434 |
| C9-S10 | 1.828 |
| S10-C11 | 1.790 |
| S10=O12 | 1.486 |

| angle | value (degrees) |
| --- | --- |
| C1-C2-C3 | 122.4 |
| C1-C2-C4 | 121.1 |
| C3-C2-C4 | 116.4 |
| C2-C4-C5 | 111.4 |
| C4-C5-O6 | 120.9 |
| C4-C5-N7 | 117.4 |
| O6-C5-N7 | 121.7 |
| C5-N7-C8 | 124.0 |
| C5-N7-C9 | 117.8 |
| C8-N7-C9 | 118.0 |
| N7-C9-S10 | 114.8 |
| C9-S10-C11 | 97.1 |
| C9-S10-O12 | 106.9 |
| C11-S10-O12 | 106.4 |

**C=C(C)CC(=O)N(C)C[SiH3]**

| bond | length (Å) |
| --- | --- |
| C1=C2 | 1.335 |
| C2-C3 | 1.499 |
| C2-C4 | 1.509 |
| C4-C5 | 1.521 |
| C5=O6 | 1.225 |
| C5-N7 | 1.358 |
| N7-C8 | 1.448 |
| N7-C9 | 1.461 |
| C9-Si10 | 1.885 |

| angle | value (degrees) |
| --- | --- |
| C1-C2-C3 | 122.4 |
| C1-C2-C4 | 121.3 |
| C3-C2-C4 | 116.2 |
| C2-C4-C5 | 112.3 |
| C4-C5-O6 | 120.6 |
| C4-C5-N7 | 118.3 |
| O6-C5-N7 | 121.1 |
| C5-N7-C8 | 125.7 |
| C5-N7-C9 | 117.7 |
| C8-N7-C9 | 116.5 |
| N7-C9-Si10 | 110.9 |

**C=C(C)CC(=O)N(C)Cc1ccc(N)cc1**

| bond | length (Å) |
| --- | --- |
| C1=C2 | 1.334 |
| C2-C3 | 1.499 |
| C2-C4 | 1.510 |
| C4-C5 | 1.521 |
| C5=O6 | 1.225 |
| C5-N7 | 1.360 |
| N7-C8 | 1.448 |
| N7-C9 | 1.461 |
| C9-C10 | 1.505 |
| C10:C11 | 1.397 |
| C11:C12 | 1.386 |
| C12:C13 | 1.398 |
| C13-N14 | 1.397 |
| C13:C15 | 1.394 |
| C15:C16 | 1.390 |
| C16:C10 | 1.391 |

| angle | value (degrees) |
| --- | --- |
| C1-C2-C3 | 122.4 |
| C1-C2-C4 | 121.3 |
| C3-C2-C4 | 116.3 |
| C2-C4-C5 | 112.4 |
| C4-C5-O6 | 120.0 |
| C4-C5-N7 | 118.2 |
| O6-C5-N7 | 121.8 |
| C5-N7-C8 | 125.2 |
| C5-N7-C9 | 118.2 |
| C8-N7-C9 | 115.4 |
| N7-C9-C10 | 112.3 |
| C9-C10-C11 | 120.3 |
| C9-C10-C16 | 121.5 |
| C11-C10-C16 | 118.2 |